Dissociation curves, calculated (gas phase, molecules kept rigid in the shapes that they have in contact, zero with the same shapes far apart, ±0.1 kcal/mol)

**C=C and CF, C···C**

distance (Å),energy (kcal/mol)
3.30,-0.6
3.50,-1.5
3.70,-1.7
3.90,-1.6
4.10,-1.4
4.40,-1.1
4.70,-0.8
5.20,-0.4
5.70,-0.3
6.70,-0.1
7.70,-0.1
9.70,0.0

**CC(C)/C=C/P and C=O, P···C**

distance (Å),energy (kcal/mol)
3.24,-2.4
3.44,-3.4
3.64,-3.6
3.84,-3.5
4.04,-3.2
4.34,-2.6
4.64,-2.1
5.14,-1.4
5.64,-0.9
6.64,-0.4
7.64,-0.2
9.64,-0.1

**O=C(O)[C@@H]1C=N1 and CC(C)=O, H···O**

distance (Å),energy (kcal/mol)
1.34,-3.1
1.54,-9.8
1.74,-11.2
1.94,-10.5
2.14,-9.0
2.44,-6.8
2.74,-5.0
3.24,-3.0
3.74,-1.9
4.74,-0.9
5.74,-0.5
7.74,-0.2

**O=[N+]([O-])CCCl and CNC, N···N**

distance (Å),energy (kcal/mol)
2.59,-4.2
2.79,-6.9
2.99,-7.6
3.19,-7.2
3.39,-6.4
3.69,-5.1
3.99,-4.0
4.49,-2.5
4.99,-1.6
5.99,-0.7
6.99,-0.4
8.99,-0.1

**C=CC1=CC1 and CN, C···N**

distance (Å),energy (kcal/mol)
2.96,-1.2
3.16,-2.8
3.36,-3.1
3.56,-2.9
3.76,-2.5
4.06,-1.9
4.36,-1.4
4.86,-0.8
5.36,-0.5
6.36,-0.2
7.36,-0.1
9.36,0.0

**[SiH3]CCCCl and CC(C)=O, Cl···C**

distance (Å),energy (kcal/mol)
3.02,-2.5
3.22,-4.4
3.42,-4.9
3.62,-4.6
3.82,-4.1
4.12,-3.2
4.42,-2.5
4.92,-1.6
5.42,-1.0
6.42,-0.5
7.42,-0.3
9.42,-0.1